# Calculated torsional energies (gas phase, the rest relaxed at each angle, atoms numbered as in the SMILES, hydrogens last, machine-learned potential, ±0.1 kcal/mol)

## CC(=O)[C@@H](C)C#N

| C1-C2-C4-C5 angle (degrees) | energy (kcal/mol) |
| --- | --- |
| -150 | 0.2 |
| -120 | 0.5 |
| -90 | 0.4 |
| -60 | 1.1 |
| -30 | 2.4 |
| 0 | 3.7 |
| 30 | 3.1 |
| 60 | 2.4 |
| 90 | 2.2 |
| 120 | 2.2 |
| 150 | 1.2 |
| 180 | 0.1 |

## COC(=O)[C@@H]1CO1

| O2-C3-C5-C6 angle (degrees) | energy (kcal/mol) |
| --- | --- |
| -150 | 0.0 |
| -120 | 0.6 |
| -90 | 2.4 |
| -60 | 4.0 |
| -30 | 3.2 |
| 0 | 1.3 |
| 30 | 0.3 |
| 60 | 0.6 |
| 90 | 2.2 |
| 120 | 3.3 |
| 150 | 2.3 |
| 180 | 0.8 |

## O=c1ccoc(O)c1

| O5-C6-O7-H11 angle (degrees) | energy (kcal/mol) |
| --- | --- |
| -150 | 1.5 |
| -120 | 3.6 |
| -90 | 4.2 |
| -60 | 2.7 |
| -30 | 0.8 |
| 0 | 0.0 |
| 30 | 0.8 |
| 60 | 2.7 |
| 90 | 4.2 |
| 120 | 3.6 |
| 150 | 1.5 |
| 180 | 0.4 |